**Isomers of C8H7NO (calculated, gas phase, 298.15 K, machine-learned potential, ±0.8 kJ/mol)**

isomer: enthalpy above the lowest of these (kJ/mol)
CC#C[C@@H](C=O)/C=C\C#N: 1.3
CC#C[C@@H](C=O)/C=C/C#N: 0.0